# Geometry, computed (isolated molecules, Å, at the energy minimum)

39
C15H19F3O2
C -0.58 0.45 1.16
C 0.12 -1.19 -2.24
C -0.86 1.67 3.37
F -1.08 0.78 -4.90
F -0.13 1.44 -3.08
H -0.32 1.98 4.27
H 0.29 -3.14 -3.13
H 1.62 2.24 3.17
F 1.03 0.49 -4.62
O 2.05 -1.29 -0.88
H -1.24 -2.86 -2.27
H -3.73 0.31 -0.14
H -0.34 -0.95 3.54
H -2.53 1.02 1.85
C 1.30 1.81 2.23
C 1.62 -0.31 0.05
C -0.59 -0.53 -1.07
C -0.16 -2.68 -2.25
C 0.53 -0.36 3.27
C -1.96 0.58 1.04
H 2.10 0.64 -0.19
H 1.02 2.63 1.56
O -0.46 -0.74 -3.50
H 0.26 -3.13 -1.36
H 1.21 -1.00 2.73
H 1.86 0.10 -2.38
C 0.10 0.88 2.47
H 2.16 1.30 1.80
H 2.00 -0.64 1.01
H 1.03 -0.05 4.19
C 1.62 -0.94 -2.18
C -2.66 0.18 -0.09
H -1.24 2.56 2.88
C -0.16 0.47 -4.00
C -1.97 -0.38 -1.15
H 2.14 -1.58 -2.88
H -1.70 1.07 3.70
C 0.12 -0.13 0.07
H -2.49 -0.69 -2.04
SMILES: CC(C)(C)c1cccc2c1COC[C@]2(C)OC(F)(F)F